Proton affinities (calculated, gas phase, 298.15 K, ±0.03 eV)

CCC(OC1CCCC1)C1CCC1

| ion formed | atom | proton affinity (eV) |
| --- | --- | --- |
| CCC([OH+]C1CCCC1)C1CCC1 | O | 9.075 |

CCC(Oc1c(C(C)C)nnc(Br)c1S(N)(=O)=O)C(N)F

| ion formed | atom | proton affinity (eV) |
| --- | --- | --- |
| CCC(Oc1c(C(C)C)n[nH+]c(Br)c1S(N)(=O)=O)C(N)F | N | 9.854 |
| CCC(Oc1c(C(C)C)[nH+]nc(Br)c1S(N)(=O)=O)C(N)F | N | 9.794 |
| CCC(Oc1c(C(C)C)nnc(Br)c1S(N)(=O)=O)C([NH3+])F | N | 9.486 |
| CCC(Oc1c(C(C)C)nnc(Br)c1S(N)(=O)=[OH+])C(N)F | O | 8.725 |
| CCC([OH+]c1c(C(C)C)nnc(Br)c1S(N)(=O)=O)C(N)F | O | 8.620 |

CCC(c1cccnc1)c1ccsc1C

| ion formed | atom | proton affinity (eV) |
| --- | --- | --- |
| CCC(c1ccc[nH+]c1)c1ccsc1C | N | 9.945 |

CCC(c1ccncn1)C(CCP(C)c1ccccc1)OC

| ion formed | atom | proton affinity (eV) |
| --- | --- | --- |
| CCC(c1ccncn1)C(CC[PH+](C)c1ccccc1)OC | P | 10.221 |
| CCC(c1ccnc[nH+]1)C(CCP(C)c1ccccc1)OC | N | 10.090 |
| CCC(c1cc[nH+]cn1)C(CCP(C)c1ccccc1)OC | N | 9.825 |

CCC1(B(O)O)CCC1

| ion formed | atom | proton affinity (eV) |
| --- | --- | --- |
| CCC1(B(O)[OH2+])CCC1 | O | 8.053 |

CCC1(C#N)NCC1C

| ion formed | atom | proton affinity (eV) |
| --- | --- | --- |
| CCC1(C#N)[NH2+]CC1C | N | 9.356 |
| CCC1(C#[NH+])NCC1C | N | 8.388 |

CCC1(C(=O)C2OCCC2C)CCCNCS1

| ion formed | atom | proton affinity (eV) |
| --- | --- | --- |
| CCC1(C(=O)C2OCCC2C)CCC[NH2+]CS1 | N | 9.958 |
| CCC1(C(=O)C2OCCC2C)CCCNC[SH+]1 | S | 9.295 |

CCC1(C(F)(F)F)OC(F)(S(N)(=O)=O)OC1(N(C)C)S(C)(=O)=O

| ion formed | atom | proton affinity (eV) |
| --- | --- | --- |
| CCC1(C(F)(F)F)OC(F)(S(N)(=O)=O)OC1([NH+](C)C)S(C)(=O)=O | N | 9.239 |
| CCC1(C(F)(F)F)OC(F)(S(N)(=O)=[OH+])OC1(N(C)C)S(C)(=O)=O | O | 8.332 |
| CCC1(C(F)(F)F)[OH+]C(F)(S(N)(=O)=O)OC1(N(C)C)S(C)(=O)=O | O | 7.486 |

CCC1(C(N)=O)CC1

| ion formed | atom | proton affinity (eV) |
| --- | --- | --- |
| CCC1(C(N)=[OH+])CC1 | O | 9.266 |